Binding of pairs of molecules, computed (isolated molecules, best geometry found, against the relaxed molecules far apart, ±0.4 kJ/mol)

| pair | interaction energy (kJ/mol) |
| --- | --- |
| CS/C=C/C[SiH3] with acetone (CC(C)=O) | -20 |